Reaction enthalpies from bond strengths (calculated, isolated molecules, 298.15 K, bond dissociation enthalpies in kJ/mol, ±3 kJ/mol)

O=[N+]([O-])c1ccc2cc[nH]c2c1 + chlorine, ClCl -> hydrogen chloride, Cl + O=[N+]([O-])c1ccc2c(Cl)c[nH]c2c1
Broken: H-C in O=[N+]([O-])c1ccc2cc[nH]c2c1 503.6, Cl-Cl in chlorine, ClCl 242.0
Formed: H-Cl in hydrogen chloride, Cl 431.1, C-Cl in O=[N+]([O-])c1ccc2c(Cl)c[nH]c2c1 425.4
ΔH = 745.6 - 856.5 = -110.9 kJ/mol

OCc1ccc2c(Cc3ccccc3)c[nH]c2c1 + water, O -> phenol, Oc1ccccc1 + Cc1c[nH]c2cc(CO)ccc12
Broken: C-C in OCc1ccc2c(Cc3ccccc3)c[nH]c2c1 378.8, O-H in water, O 496.4
Formed: C-O in phenol, Oc1ccccc1 465.9, C-H in Cc1c[nH]c2cc(CO)ccc12 372.0
ΔH = 875.2 - 837.9 = 37.3 kJ/mol